**Calculated bonds broken and formed (gas phase, 298.15 K, bond dissociation enthalpies in kcal/mol, machine-learned potential, ±0.5 kcal/mol)**

CC(=O)c1csc(N(C)C)n1 + ClCl (chlorine) → CN(C)c1nc(Cl)cs1 + CC(=O)Cl (acetyl chloride)
Broken: C-C in CC(=O)c1csc(N(C)C)n1 100.8, Cl-Cl in ClCl (chlorine) 57.8
Formed: C-Cl in CN(C)c1nc(Cl)cs1 97.1, C-Cl in CC(=O)Cl (acetyl chloride) 84.2
ΔH = 158.6 - 181.3 = -22.7 kcal/mol

CC(=O)c1csc(N)n1 + S (hydrogen sulfide) → NS + CC(=O)c1cscn1
Broken: N-C in CC(=O)c1csc(N)n1 106.2, S-H in S (hydrogen sulfide) 90.9
Formed: N-S in NS 66.6, C-H in CC(=O)c1cscn1 111.9
ΔH = 197.1 - 178.5 = 18.6 kcal/mol